**Tautomeric equilibria, computed (isolated molecules, 298.15 K, ±0.5 kcal/mol)**

tautomer A: tautomer B, ΔH (A to B) (kcal/mol), ΔG (A to B) (kcal/mol)
N=C(O)c1cccc(C(=N)O)n1: NC(=O)c1cccc(C(N)=O)n1, -24.7, -25.4
N=C(O)c1cccc(C(N)=O)n1: NC(=O)c1cccc(C(N)=O)n1, -12.0, -12.3
N=C(O)c1cccc(C=O)n1: NC(=O)c1cccc(C=O)n1, -11.9, -12.5
N=C(O)C1=CC=CC(=Cc2ccccc2)N1: NC(=O)c1cccc(Cc2ccccc2)n1, -32.8, -33.0
N=C(O)c1cccc(Cc2ccccc2)n1: NC(=O)c1cccc(Cc2ccccc2)n1, -11.7, -12.4
NC(=O)C1=CC=CC(=Cc2ccccc2)N1: NC(=O)c1cccc(Cc2ccccc2)n1, -19.4, -19.3
N=C(O)c1cccc(F)n1: NC(=O)c1cccc(F)n1, -13.4, -13.8